Acidities (computed, gas phase, 298.15 K, from a machine-learned potential, ±1.9 kJ/mol):

NC(=O)C1NCCS1

ion formed: atom; deprotonation enthalpy (kJ/mol)
[NH-]C(=O)C1NCCS1: N; 1472.4
NC(=O)[C-]1NCCS1: C; 1548.7

C#Cc1ccc(O)o1

C#Cc1ccc([O-])o1: O; 1385.7
[C-]#Cc1ccc(O)o1: C; 1541.3

CC(=O)c1nnns1

[CH2-]C(=O)c1nnns1: C; 1433.3

COC(=O)CNCS

COC(=O)CNC[S-]: S; 1453.5
COC(=O)[CH-]NCS: C; 1517.3

CSc1cc(O)ccn1

CSc1cc([O-])ccn1: O; 1409.6

O=[N+]([O-])CC#CCF

O=[N+]([O-])[CH-]C#CCF: C; 1396.9

O=COCCC(=O)O

O=COCCC(=O)[O-]: O; 1410.6
O=COC[CH-]C(=O)O: C; 1473.9

COC=CC(C)=O

[CH2-]C(=O)C=COC: C; 1534.1